A relaxed molecule: calculated positions (Å); atoms in no particular order

24
C10H11FOSi
H -2.293 -1.333 -2.264
F -2.124 0.979 -3.388
H -1.255 2.775 -1.756
C -1.128 0.242 0.540
C -1.596 -0.785 -0.289
C 1.717 -1.316 2.250
H 2.621 -0.758 -2.275
C 2.130 -0.474 -0.245
C -1.802 0.740 -2.107
H 1.239 0.298 -1.971
H -0.635 2.335 0.609
H 2.099 -2.324 2.406
H -1.691 -1.791 0.098
C 2.001 -0.871 0.886
C 2.228 0.013 -1.616
C -1.007 1.524 -0.004
Si -0.685 -0.079 2.318
H -1.884 -0.445 3.089
O 0.324 -1.357 2.531
H 2.878 0.884 -1.676
C -1.933 -0.547 -1.617
H 2.215 -0.657 2.965
H -0.073 1.161 2.847
C -1.345 1.788 -1.329

Bonds of each atom but hydrogen, with their lengths:
F2: C9 1.342
C4: C5 1.400, C16 1.398, Si17 1.860
C5: C4 1.400, H13 1.082, C21 1.391
C6: H12 1.089, C14 1.463, O19 1.422, H22 1.092
C8: C14 1.206, C15 1.458
C9: F2 1.342, C21 1.383, C24 1.383
C14: C6 1.463, C8 1.206
C15: H7 1.088, C8 1.458, H10 1.089, H20 1.088
C16: C4 1.398, H11 1.083, C24 1.393
Si17: C4 1.860, H18 1.472, O19 1.642, H23 1.481
O19: C6 1.422, Si17 1.642
C21: H1 1.080, C5 1.391, C9 1.383
C24: H3 1.079, C9 1.383, C16 1.393

Triple bond: C8#C14
Aromatic bonds: C4:C5, C4:C16, C5:C21, C9:C21, C9:C24, C16:C24

SMILES: CC#CCO[SiH2]c1ccc(F)cc1

Atoms in the order of the SMILES: C15, C8, C14, C6, O19, Si17, C4, C16, C24, C9, F2, C21, C5